Calculated reaction energies (gas phase, 298.15 K, from a machine-learned potential, ±0.03 eV)

reaction: reaction enthalpy (eV) | Gibbs energy of reaction (eV)
COCNCSC + ClCl (chlorine) = COCNC(Cl)SC + Cl (hydrogen chloride): -1.297 | -1.269
COCNCSC + ClCl (chlorine) = CSCNCOCCl + Cl (hydrogen chloride): -1.417 | -1.384
CS(=O)(=O)CNCBr + ClCl (chlorine) = CS(=O)(=O)CNC(Cl)Br + Cl (hydrogen chloride): -1.107 | -1.069
CS(=O)(=O)CNCBr + N (ammonia) = CS(=O)(=O)CNCN + Br (hydrogen bromide): 0.205 | 0.258
CS(=O)(=O)CNCC#N + ClCl (chlorine) = CS(=O)(=O)C(Cl)NCC#N + Cl (hydrogen chloride): -1.145 | -1.116
CS(=O)(=O)CNCC#N + O (water) = CS(=O)(=O)CNCC(N)=O: -0.968 | -0.439
CS(=O)(=O)CNCC=O + ClCl (chlorine) = CS(=O)(=O)CNC(Cl)C=O + Cl (hydrogen chloride): -1.294 | -1.295
CS(=O)(=O)CNCC=O + CN (methylamine) = CN=CCNCS(C)(=O)=O + O (water): -0.222 | -0.165
CS(=O)(=O)CNCCO + ClCl (chlorine) = CS(=O)(=O)CNCC(O)Cl + Cl (hydrogen chloride): -1.471 | -1.457
CS(=O)(=O)CNCCO + C (methane) = CCNCS(C)(=O)=O + CO (methanol): 0.295 | 0.157
CSCNCBr + ClCl (chlorine) = CSC(Cl)NCBr + Cl (hydrogen chloride): -1.199 | -1.175
CSCNCBr + N (ammonia) = CSCNCN + Br (hydrogen bromide): 0.280 | 0.322
CSCNCC(C)=O + CO (methanol) = COC(C)(O)CNCSC: -0.344 | 0.253
CSCNCC(C)=O + C (methane) = CC=O (acetaldehyde) + CCNCSC: 0.457 | 0.358
CSCNCC(C)C + C (methane) = CCC (propane) + CCNCSC: 0.186 | 0.098
CSCNCC(C)C + OO (hydrogen peroxide) = CC(C)CNCS(C)=O + O (water): -2.256 | -2.184
CSCNCC(F)(F)F + ClCl (chlorine) = CSC(Cl)NCC(F)(F)F + Cl (hydrogen chloride): -1.359 | -1.338
CSCNCC(F)(F)F + C (methane) = CC(F)(F)F + CNCSC: 0.065 | -0.012
CSCNCC(N)=O + ClCl (chlorine) = CSC(Cl)NCC(N)=O + Cl (hydrogen chloride): -1.402 | -1.371
CSCNCC(N)=O + ClCl (chlorine) = CSCNC(Cl)C(N)=O + Cl (hydrogen chloride): -1.280 | -1.250
CSCNCC1CC1 + [H][H] (hydrogen) = CSCNCC(C)C: -1.651 | -1.298
CSCNCC1CC1 + C (methane) = CC1CC1 (methylcyclopropane) + CNCSC: 0.187 | 0.101
CSCNCC=O + C (methane) = CC=O (acetaldehyde) + CNCSC: 0.196 | 0.086
CSCNCC=O + CN (methylamine) = CN=CCNCSC + O (water): -0.225 | -0.158